Electron affinities of radicals (calculated, gas phase, 298.15 K, machine-learned potential, ±0.5 kcal/mol):

{"radical": "CC(=O)NC1C[C](O)C(=O)O1", "anion": "CC(=O)NC1C[C-](O)C(=O)O1", "electron_affinity_kcal_per_mol": 38.0}
{"radical": "CC(=O)N[C]1CC(O)OC1=O", "anion": "CC(=O)N[C-]1CC(O)OC1=O", "electron_affinity_kcal_per_mol": 43.0}
{"radical": "[CH2]C(=O)NC1CC(O)C(=O)O1", "anion": "[CH2-]C(=O)NC1CC(O)C(=O)O1", "electron_affinity_kcal_per_mol": 51.0}
{"radical": "CC(=O)N[C]1CC(S(C)(=O)=O)OC1=O", "anion": "CC(=O)N[C-]1CC(S(C)(=O)=O)OC1=O", "electron_affinity_kcal_per_mol": 51.6}
{"radical": "[CH2]C(=O)NC1CC(O)OC1=O", "anion": "[CH2-]C(=O)NC1CC(O)OC1=O", "electron_affinity_kcal_per_mol": 54.2}
{"radical": "[CH2]C(=O)NC1CC(S(C)(=O)=O)OC1=O", "anion": "[CH2-]C(=O)NC1CC(S(C)(=O)=O)OC1=O", "electron_affinity_kcal_per_mol": 54.5}
{"radical": "[CH2]C(=O)NC1CC([N+](=O)[O-])C(=O)O1", "anion": "[CH2-]C(=O)NC1CC([N+](=O)[O-])C(=O)O1", "electron_affinity_kcal_per_mol": 58.0}
{"radical": "CC(=O)NC1C[C](S(C)(=O)=O)OC1=O", "anion": "CC(=O)NC1C[C-](S(C)(=O)=O)OC1=O", "electron_affinity_kcal_per_mol": 59.9}
{"radical": "[CH2]S(=O)(=O)C1CC(NC(C)=O)C(=O)O1", "anion": "[CH2-]S(=O)(=O)C1CC(NC(C)=O)C(=O)O1", "electron_affinity_kcal_per_mol": 71.1}
{"radical": "CC(=O)NC1CC([O])C(=O)O1", "anion": "CC(=O)NC1CC([O-])C(=O)O1", "electron_affinity_kcal_per_mol": 75.9}
{"radical": "CC(=O)[N]C1CC(S(C)(=O)=O)OC1=O", "anion": "CC(=O)[N-]C1CC(S(C)(=O)=O)OC1=O", "electron_affinity_kcal_per_mol": 80.5}
{"radical": "CC(=O)[N]C1CC(O)OC1=O", "anion": "CC(=O)[N-]C1CC(O)OC1=O", "electron_affinity_kcal_per_mol": 82.2}
{"radical": "CC(=O)[N]C1CC(O)C(=O)O1", "anion": "CC(=O)[N-]C1CC(O)C(=O)O1", "electron_affinity_kcal_per_mol": 83.2}
{"radical": "CC(=O)[N]C1CC([N+](=O)[O-])C(=O)O1", "anion": "CC(=O)[N-]C1CC([N+](=O)[O-])C(=O)O1", "electron_affinity_kcal_per_mol": 88.0}